Reaction enthalpies from bond strengths, computed (gas phase, 298.15 K, bond dissociation enthalpies in kJ/mol, from a machine-learned potential, ±3 kJ/mol)

CC(=O)Oc1cccc(NC(=O)CF)c1 + water, O -> O=C(O)CF + CC(=O)Oc1cccc(N)c1: ΔH 25.1 kJ/mol
  broken: C-N in CC(=O)Oc1cccc(NC(=O)CF)c1 365.3, O-H in water, O 496.4
  formed: C-O in O=C(O)CF 454.3, N-H in CC(=O)Oc1cccc(N)c1 382.3